Calculated acidities (isolated molecules, 298.15 K, ±1.9 kJ/mol):

CC(=O)N(C)CCCl:

ion formed: atom; deprotonation enthalpy (kJ/mol)
[CH2-]C(=O)N(C)CCCl: C; 1551

CC(=O)N(C)CCO:

CC(=O)N(C)CC[O-]: O; 1531
[CH2-]C(=O)N(C)CCO: C; 1536

CC(=O)N(C)CF:

[CH2-]C(=O)N(C)CF: C; 1544

CC(=O)N(C)CN:

[CH2-]C(=O)N(C)CN: C; 1558
CC(=O)N(C)C[NH-]: N; 1590

CC(=O)N(C)CN(C)C:

[CH2-]C(=O)N(C)CN(C)C: C; 1563

CC(=O)N(C)C[N+](=O)[O-]:

CC(=O)N(C)[CH-][N+](=O)[O-]: C; 1443
[CH2-]C(=O)N(C)C[N+](=O)[O-]: C; 1516

CC(=O)N(C)C[SiH3]:

[CH2-]C(=O)N(C)C[SiH3]: C; 1564